## Isomers (computed, isolated molecules, 298.15 K)

### C13H14F2N4O2 (±1.3 kJ/mol)

isomer                                                enthalpy above the lowest of these (kJ/mol)
C#Cc1ncncc1[C@@H](O)[C@@H]1C[C@@H](C(F)F)N(C(N)=O)C1  0
C#Cc1ncncc1[C@@H](O)[C@H]1C[C@H](C(F)F)N(C(N)=O)C1    0
C#Cc1ncncc1[C@@H](O)[C@H]1C[C@@H](C(F)F)N(C(N)=O)C1   3
C#Cc1ncncc1[C@@H](O)[C@@H]1C[C@H](C(F)F)N(C(N)=O)C1   5

### C12H12O (±2 kJ/mol)

isomer                        enthalpy above the lowest of these (kJ/mol)
O=C1C=CC[C@@H](c2ccccc2)C1    0
C=C/C=C/c1cccc(C(C)=O)c1      51
CC(=O)C1=C[C@@H](c2ccccc2)C1  107
C#CC[C@@H](C(C)=O)c1ccccc1    136
O=C=C(Cc1ccccc1)C1CC1         145

### C9H13BrO (±2 kJ/mol)

isomer                              enthalpy above the lowest of these (kJ/mol)
C=C[C@@H]1CC[C@H](Br)[C@@H](C=O)C1  0
O=C1CC[C@@H](C2CC2)C[C@@H]1Br       12

### C10H12O (±0.9 kJ/mol)

isomer                          enthalpy above the lowest of these (kJ/mol)
C#C[C@@H]1CC[C@H](C(=C)C)C1=O   0
C#C[C@@H]1CC[C@@H](C(=C)C)C1=O  0

### C9H9FO (±0.9 kJ/mol)

isomer              enthalpy above the lowest of these (kJ/mol)
Oc1cccc(/C=C/CF)c1  0
Oc1cccc(/C=C\CF)c1  6

### C4H10N2O2S (±1.7 kJ/mol)

isomer                  enthalpy above the lowest of these (kJ/mol)
C/N=C(\N)CS(C)(=O)=O    0
CS(=O)(=O)[C@@H]1CCNN1  96
C[S@@](=O)C/C(CN)=N/O   187